Bond dissociation enthalpies, calculated (isolated molecules, 298.15 K, machine-learned potential, ±1.9 kJ/mol)

CCN=C(COC)OC:

bond	radicals formed	bond dissociation enthalpy (kJ/mol)
C-O	CCN=C([O])COC + methyl radical ([CH3])	303
C-O	[CH2]C(=NCC)OC + methoxy radical (C[O])	321
C-C	methyl radical ([CH3]) + [CH2]N=C(COC)OC	331
C-N	ethyl radical ([CH2]C) + COCC(=[N])OC	336
C-O	CCN=C(C[O])OC + methyl radical ([CH3])	351
C-C	CCN=[C]OC + [CH2]OC	369
C-H	CCN=C([CH]OC)OC + hydrogen atom ([H])	370
C-H	C[CH]N=C(COC)OC + hydrogen atom ([H])	371
C-O	CCN=[C]COC + methoxy radical (C[O])	398
C-H	[CH2]OCC(=NCC)OC + hydrogen atom ([H])	405
C-H	[CH2]OC(COC)=NCC + hydrogen atom ([H])	416
C-H	[CH2]CN=C(COC)OC + hydrogen atom ([H])	429

NCSCCl:

bond	radicals formed	bond dissociation enthalpy (kJ/mol)
C-S	[CH2]N + [S]CCl	292
C-S	NC[S] + [CH2]Cl	300
C-Cl	[CH2]SCN + chlorine atom ([Cl])	317
C-N	amino radical ([NH2]) + [CH2]SCCl	340
C-H	N[CH]SCCl + hydrogen atom ([H])	375
C-H	NCS[CH]Cl + hydrogen atom ([H])	387
N-H	[NH]CSCCl + hydrogen atom ([H])	426

C#CCC1C=C1CCO:

bond	radicals formed	bond dissociation enthalpy (kJ/mol)
C-C	C#CCC1C=C1[CH2] + [CH2]O	308
C-C	C#C[CH2] + OCCC1=C[CH]1	333
C-H	C#C[CH]C1C=C1CCO + hydrogen atom ([H])	362
C-H	C#CCC1C=C1[CH]CO + hydrogen atom ([H])	363
C-H	C#CCC1C=C1C[CH]O + hydrogen atom ([H])	397
C-O	C#CCC1C=C1C[CH2] + hydroxyl radical ([OH])	402
C-H	C#CC[C]1C=C1CCO + hydrogen atom ([H])	414
C-C	C#CCC1[C]=C1 + [CH2]CO	432
O-H	C#CCC1C=C1CC[O] + hydrogen atom ([H])	445
C-H	C#CCC1[C]=C1CCO + hydrogen atom ([H])	453
C-C	[C]#C + [CH2]C1C=C1CCO	508
C-H	[C]#CCC1C=C1CCO + hydrogen atom ([H])	558

CC(=O)N=CCF:

bond	radicals formed	bond dissociation enthalpy (kJ/mol)
C-C	methyl radical ([CH3]) + O=[C]N=CCF	300
C-N	acetyl radical (C[C]=O) + [N]=CCF	320
C-H	CC(=O)N=C[CH]F + hydrogen atom ([H])	358
C-C	[CH]=NC(C)=O + [CH2]F	379
C-H	[CH2]C(=O)N=CCF + hydrogen atom ([H])	405
C-F	[CH2]C=NC(C)=O + fluorine atom ([F])	410
C-H	CC(=O)N=[C]CF + hydrogen atom ([H])	412

C=CC(Cl)SC#N:

bond	radicals formed	bond dissociation enthalpy (kJ/mol)
C-S	C=C[CH]Cl + N#C[S]	216
C-Cl	C=C[CH]SC#N + chlorine atom ([Cl])	273
C-H	C=C[C](Cl)SC#N + hydrogen atom ([H])	348
C-C	vinyl radical ([CH]=C) + N#CS[CH]Cl	405
C-S	C=CC([S])Cl + [C]#N	423
C-H	C=[C]C(Cl)SC#N + hydrogen atom ([H])	461
C-H	[CH]=CC(Cl)SC#N + hydrogen atom ([H])	470

OB(O)c1cncnc1:

bond	radicals formed	bond dissociation enthalpy (kJ/mol)
C-H	OB(O)c1[c]ncnc1 + hydrogen atom ([H])	448
C-H	OB(O)c1cn[c]nc1 + hydrogen atom ([H])	453
O-H	[O]B(O)c1cncnc1 + hydrogen atom ([H])	478
C-B	O[B]O + [c]1cncnc1	493
B-O	hydroxyl radical ([OH]) + O[B]c1cncnc1	616

NCC#CCCN:

bond	radicals formed	bond dissociation enthalpy (kJ/mol)
C-C	[CH2]C#CCN + [CH2]N	300
C-N	amino radical ([NH2]) + [CH2]C#CCCN	307
C-H	N[CH]C#CCCN + hydrogen atom ([H])	342
C-N	[CH2]CC#CCN + amino radical ([NH2])	365
C-H	NCC#C[CH]CN + hydrogen atom ([H])	375
C-H	N[CH]CC#CCN + hydrogen atom ([H])	387
N-H	[NH]CCC#CCN + hydrogen atom ([H])	419
N-H	[NH]CC#CCCN + hydrogen atom ([H])	423
C-C	[CH2]N + [C]#CCCN	485
C-C	[C]#CCN + [CH2]CN	523

Oc1cnc(Cl)nc1:

bond	radicals formed	bond dissociation enthalpy (kJ/mol)
O-H	[O]c1cnc(Cl)nc1 + hydrogen atom ([H])	372
C-Cl	Oc1cn[c]nc1 + chlorine atom ([Cl])	393
C-H	Oc1[c]nc(Cl)nc1 + hydrogen atom ([H])	445
C-O	hydroxyl radical ([OH]) + Clc1nc[c]cn1	467